Tautomeric equilibria (computed, gas phase, 298.15 K, ±0.4 kcal/mol)

tautomer A: tautomer B; ΔH (A to B) (kcal/mol); ΔG (A to B) (kcal/mol)
- CC(C)CC(O)C=CO: CC(C)CC(O)CC=O; -8.3; -8.7
- CC(O)C=C(O)N=[N+]=[N-]: CC(O)CC(=O)N=[N+]=[N-]; -19.3; -19.2
- CC(O)C=C(O)OO: CC(O)CC(=O)OO; -26.4; -25.8
- CCC(O)C=C(O)O: CCC(O)CC(=O)O; -24.2; -24.4